Geometry (calculated, gas phase, Å, at the energy minimum)

O=[N+]([O-])c1ccc(C[C@@H]2CC[C@@H]3CCS[C@H]3C2)nc1, C14H18N2O2S

Rotational constants (GHz): 0.742, 0.156, 0.137

37
O=[N+]([O-])c1ccc(C[C@@H]2CC[C@@H]3CCS[C@H]3C2)nc1
H -0.73 2.40 -0.92
H -2.17 0.45 -0.64
H -1.30 -0.64 3.05
C -0.41 -0.05 2.79
H 0.59 1.61 -0.07
H 1.05 -0.09 1.23
S 0.87 -2.29 2.15
O 2.15 -1.55 -5.75
O 0.13 -1.10 -6.42
H -0.38 -1.30 -0.44
H 0.28 -2.29 4.48
C 1.73 -0.40 -3.33
C -0.81 -0.81 0.43
H -1.25 0.12 -4.86
H 2.12 0.27 -1.33
H -2.76 0.81 1.65
H 0.25 0.08 4.86
C -0.29 1.43 -0.69
C -0.49 0.15 -4.09
C 0.20 -0.70 1.56
C 0.75 -0.43 -4.31
N 1.03 -1.08 -5.59
H 1.99 -1.90 4.26
C -1.85 1.32 1.30
H -2.16 2.34 1.02
C 0.99 -1.72 3.89
N -0.80 0.74 -2.94
C -0.85 1.37 2.45
H -1.64 -1.43 0.77
C 1.40 0.22 -2.14
H 1.51 0.37 3.66
C 0.62 -0.23 3.89
C 0.13 0.78 -1.98
H 2.69 -0.86 -3.50
C -1.33 0.59 0.06
H 0.02 1.97 2.19
H -1.31 1.84 3.32

O=[N+]([O-])c1ccc(C[C@@H]2CC[C@H]3CCS[C@@H]3C2)nc1, C14H18N2O2S

Rotational constants (GHz): 0.721, 0.142, 0.129

37
O=[N+]([O-])c1ccc(C[C@@H]2CC[C@H]3CCS[C@@H]3C2)nc1
N 2.33 1.04 -1.51
H 0.29 -1.09 -0.11
C -4.05 -2.06 0.90
H 1.43 2.46 0.52
H -0.24 1.21 -0.81
H -0.94 2.92 0.81
H -2.80 1.73 -0.32
C -4.17 -0.54 0.69
C -1.12 1.87 1.04
C 4.10 -0.89 -0.53
H -2.56 -0.18 2.04
N 5.04 -1.13 -2.80
C -2.58 1.51 0.73
H -2.00 -0.53 -0.91
O 4.99 -0.77 -3.96
H 3.21 0.74 -3.36
S -2.35 -2.52 0.39
H 1.48 1.14 1.70
H 4.80 -1.64 -0.18
C 3.19 -0.27 0.31
H -4.77 -2.62 0.30
C 1.31 1.38 0.64
H -0.95 1.74 2.11
C -0.40 -0.49 0.49
H 3.15 -0.53 1.36
C -2.80 0.03 0.99
H -3.25 2.11 1.34
H -4.95 -0.13 1.34
O 5.81 -1.97 -2.35
C 3.21 0.45 -2.32
H -0.22 -0.74 1.54
H -4.44 -0.32 -0.34
H -4.18 -2.32 1.94
C -0.13 1.01 0.26
C 4.10 -0.51 -1.86
C 2.33 0.69 -0.21
C -1.84 -0.79 0.14

O=[N+]([O-])c1ccc(C[C@@H]2CC[C@H]3CCS[C@H]3C2)nc1, C14H18N2O2S

Rotational constants (GHz): 0.773, 0.152, 0.140

37
O=[N+]([O-])c1ccc(C[C@@H]2CC[C@H]3CCS[C@H]3C2)nc1
H -0.37 1.91 -0.65
O 5.50 1.30 3.08
C -3.87 -0.87 1.00
N 5.06 0.19 2.81
H -4.56 -0.87 1.83
H -3.08 1.49 -1.35
S -2.20 -0.45 1.60
H 3.87 -2.03 1.92
H 2.25 -2.11 -0.00
N 2.90 1.19 -0.02
H 4.18 2.19 1.27
H -2.47 -1.49 -1.16
H -2.22 1.82 0.84
H -0.12 -1.11 -0.42
C 1.38 0.00 -1.49
C -0.49 0.97 -0.09
C -2.94 0.57 -0.76
C 3.58 -1.14 1.37
C 2.69 -1.17 0.31
H 0.17 1.04 0.78
H -3.13 -0.62 -2.54
H -4.98 -0.19 -0.74
C -4.23 0.19 -0.05
H -0.97 0.63 -2.76
C 2.37 0.01 -0.36
H -0.71 -1.11 -2.83
C -1.94 0.87 0.36
O 5.36 -0.84 3.40
C -2.44 -0.54 -1.69
C 4.11 0.09 1.71
C 3.76 1.23 1.00
H 1.47 0.94 -2.03
H -3.85 -1.87 0.57
C -1.02 -0.29 -2.17
H -4.64 1.06 0.45
H 1.62 -0.81 -2.17
C -0.06 -0.18 -0.99

O=[N+]([O-])c1cc2ccc(C(F)(F)F)cc2o1, C9H4F3NO3

Rotational constants (GHz): 1.638, 0.238, 0.216

20
O=[N+]([O-])c1cc2ccc(C(F)(F)F)cc2o1
O 0.65 -0.64 4.71
H -1.12 2.04 -2.10
H 0.74 -1.77 -1.38
O 0.74 -1.34 1.33
F -1.44 -0.07 -3.85
C 0.49 -0.65 2.46
C -0.24 0.65 0.85
F 0.34 -1.28 -3.68
C 0.33 -0.84 -1.02
C -0.09 0.55 2.27
H -1.18 2.53 0.33
H -0.37 1.25 3.04
C -0.19 -0.11 -3.35
F 0.50 0.84 -3.99
C -0.76 1.61 -0.04
N 0.87 -1.28 3.70
C -0.19 0.12 -1.87
C -0.73 1.33 -1.39
C 0.28 -0.54 0.33
O 1.38 -2.39 3.63